Computed electron affinities of radicals (isolated molecules, 298.15 K, machine-learned potential, ±0.6 kcal/mol)

radical	anion	electron affinity (kcal/mol)
NN(CNc1nc2c([nH]1)NCC2([N]O)C(F)F)c1ccccc1	NN(CNc1nc2c([nH]1)NCC2([N-]O)C(F)F)c1ccccc1	27.1
NN(CNc1nc2c([nH]1)NCC2(N[O])C(F)F)c1ccccc1	NN(CNc1nc2c([nH]1)NCC2(N[O-])C(F)F)c1ccccc1	29.1
NN(CNc1nc2c([nH]1)[N]CC2(NO)C(F)F)c1ccccc1	NN(CNc1nc2c([nH]1)[N-]CC2(NO)C(F)F)c1ccccc1	35.7
[NH]N(Cc1nccnn1)C(=O)NC1CCOc2nncnc21	[NH-]N(Cc1nccnn1)C(=O)NC1CCOc2nncnc21	37.4
[NH]N(CSc1cc(Cl)ncn1)C(=CF)c1cncnn1	[NH-]N(CSc1cc(Cl)ncn1)C(=CF)c1cncnn1	38.2
[NH]N(c1ccc2nncc(B(O)O)c2c1)C(F)F	[NH-]N(c1ccc2nncc(B(O)O)c2c1)C(F)F	38.3
[NH]c1ccnn1CN	[NH-]c1ccnn1CN	40.5
[NH]N(C(=O)Nc1ccccc1)c1cnsn1	[NH-]N(C(=O)Nc1ccccc1)c1cnsn1	42.7
[NH]Cn1nccc1N	[NH-]Cn1nccc1N	43.3
[NH]N(C(=O)CC(=O)Cc1cncs1)C(F)F	[NH-]N(C(=O)CC(=O)Cc1cncs1)C(F)F	44.9
[NH]N(C(=CCCO)C(F)(F)F)c1nnon1	[NH-]N(C(=CCCO)C(F)(F)F)c1nnon1	49.6
NN(C[N]c1nc2c([nH]1)NCC2(NO)C(F)F)c1ccccc1	NN(C[N-]c1nc2c([nH]1)NCC2(NO)C(F)F)c1ccccc1	51.1
NN(CNC1=NC2=C([N]1)NCC2(NO)C(F)F)c1ccccc1	NN(CNc1nc2c([n-]1)NCC2(NO)C(F)F)c1ccccc1	52.5
[NH]Cn1nnnc1N	[NH-]Cn1nnnc1N	55.8
[NH]c1nnnn1CN	[NH-]c1nnnn1CN	62.7
NCn1nccc1C[O]	NCn1nccc1C[O-]	62.9
NN(C(=O)CC(=O)[CH]c1cncs1)C(F)F	NN(C(=O)CC(=O)[CH-]c1cncs1)C(F)F	64.3
NN(C(=CCC[O])C(F)(F)F)c1nnon1	NN(C(=CCC[O-])C(F)(F)F)c1nnon1	71.7
NN(C(=O)[CH]C(=O)Cc1cncs1)C(F)F	NN(C(=O)[CH-]C(=O)Cc1cncs1)C(F)F	76.7
NN(Cc1nccnn1)C(=O)[N]C1CCOc2nncnc21	NN(Cc1nccnn1)C(=O)[N-]C1CCOc2nncnc21	77.5
NCn1nccc1OC(=O)c1cnnc(B([O])O)c1	NCn1nccc1OC(=O)c1cnnc(B([O-])O)c1	87.4
NN(c1ccc2nncc(B([O])O)c2c1)C(F)F	NN(c1ccc2nncc(B([O-])O)c2c1)C(F)F	89.2